Computed positions (Å), relaxed positions (Å), forces (eV/Å, ±0.009) and work on the way back, half of force times distance (eV), a distorted molecule. Atoms in the order of the SMILES, hydrogens last

# O=P(O)(O)c1ncccc1O

17
positions, relaxed positions, forces, work
O 1.454 -2.082 -1.321 1.432 -2.065 -1.322 -0.198 0.568 0.740 0.007
P 1.439 -1.404 -0.002 1.434 -1.403 -0.011 -0.163 -0.124 -1.005 0.005
O 2.767 -0.712 0.440 2.759 -0.711 0.453 0.265 -0.564 -0.323 -0.003
O 1.124 -2.402 1.173 1.125 -2.401 1.181 0.266 0.336 0.536 0.002
C 0.222 -0.071 0.090 0.232 -0.082 0.051 0.056 -1.134 -1.509 0.036
N 0.455 0.859 1.002 0.452 0.853 0.992 -0.125 0.250 -0.196 0.000
C -0.407 1.875 1.036 -0.410 1.857 1.091 1.554 0.910 3.178 0.077
C -1.517 1.970 0.279 -1.522 1.972 0.254 -1.695 -0.173 -1.881 0.028
C -1.758 1.027 -0.722 -1.731 1.033 -0.738 2.759 -0.854 1.277 0.024
C -0.822 -0.030 -0.876 -0.825 -0.022 -0.862 -0.890 1.079 1.044 0.013
O -1.021 -0.951 -1.835 -1.003 -0.921 -1.843 0.554 0.186 0.347 0.006
H 2.566 0.038 0.993 2.547 0.074 0.983 -0.092 0.705 0.482 0.011
H 0.689 -3.176 0.842 0.688 -3.198 0.866 -0.322 -0.654 -0.174 0.005
H -0.208 2.589 1.878 -0.211 2.594 1.856 -0.255 -0.507 -1.098 0.011
H -2.223 2.782 0.376 -2.201 2.803 0.373 0.169 0.079 0.213 0.002
H -2.541 1.093 -1.381 -2.562 1.098 -1.424 -1.818 0.175 -1.328 0.048
H -0.193 -1.474 -1.863 -0.203 -1.482 -1.901 -0.062 -0.278 -0.308 0.007

Sum of the work: 0.280 eV. Energy above the relaxed shape: 0.277 eV